Electron affinities of radicals, calculated (isolated molecules, 298.15 K, ±0.5 kcal/mol)

radical,anion,electron affinity (kcal/mol)
CC(C)OC(=O)[CH]N,CC(C)OC(=O)[CH-]N,23.1
CC(C)OC(=O)C[NH],CC(C)OC(=O)C[NH-],25.5
CO[C]1CC(=O)NC1=O,CO[C-]1CC(=O)NC1=O,38.4
COC1[CH]C(=O)NC1=O,COC1[CH-]C(=O)NC1=O,57.2
[C]#CCPCC(F)F,[C-]#CCPCC(F)F,77.5
[NH]C(CF)CC(F)(F)F,[NH-]C(CF)CC(F)(F)F,35.6
[C]#CC(N)C(=O)OCF,[C-]#CC(N)C(=O)OCF,80.6
C#C[C](N)C(=O)OCF,C#C[C-](N)C(=O)OCF,39.4
C#CC([NH])C(=O)OCF,C#CC([NH-])C(=O)OCF,41.6
[NH]CC1CCCC1=O,[NH-]CC1CCCC1=O,27.0
NC[C]1CCCC1=O,NC[C-]1CCCC1=O,40.7
NCC1CC[CH]C1=O,NCC1CC[CH-]C1=O,43.4